Conformers of NC(=O)c1nc(Oc2nc([N+](=O)[O-])ncc2Cl)cn1C(=O)O (calculated, gas phase, atoms numbered as in the SMILES, hydrogens last, ±0.4 kJ/mol)

| conformer | shape | energy above the lowest (kJ/mol) |
| --- | --- | --- |
| 1 | H23-N1-C2-O3 2°; N1-C2-C4-N5 -1°; N5-C6-O7-C8 68°; C6-O7-C8-N9 6°; N9-C10-N11-O12 -39°; hydrogen bond O22-H···O3 1.50 Å | 0.0 |
| 2 | H23-N1-C2-O3 -179°; N1-C2-C4-N5 0°; N5-C6-O7-C8 -76°; C6-O7-C8-N9 -5°; N9-C10-N11-O12 -36°; hydrogen bond O22-H···O3 1.51 Å | 0.9 |
| 3 | H23-N1-C2-O3 180°; N1-C2-C4-N5 1°; N5-C6-O7-C8 129°; C6-O7-C8-N9 2°; N9-C10-N11-O12 150°; hydrogen bond O22-H···O3 1.51 Å | 5.8 |
| 4 | H23-N1-C2-O3 -2°; N1-C2-C4-N5 1°; N5-C6-O7-C8 -3°; C6-O7-C8-N9 -90°; N9-C10-N11-O12 -133°; hydrogen bond O22-H···O3 1.50 Å | 19.7 |